Conformers (calculated, isolated molecules, atoms numbered as in the SMILES, hydrogens last, from a machine-learned potential, ±0.1 kcal/mol):

**C[S@](=O)c1ccc([N+](=O)[O-])[nH]1**

conformer: shape, relative energy (kcal/mol)
1: C1-S2-C4-C5 -76°; C6-C7-N8-O9 0°, 0.00
2: C1-S2-C4-C5 99°; C6-C7-N8-O9 -1°, 3.07

**NC(=O)CC(=O)Nc1cccc(C=O)c1**

1: H16-N1-C2-O3 -1°; N1-C2-C4-C5 -129°; C2-C4-C5-O6 144°; C4-C5-N7-C8 -179°; C5-N7-C8-C9 -176°; hydrogen bond N7-H···O3 1.92 Å, 0.00
2: H16-N1-C2-O3 1°; N1-C2-C4-C5 134°; C2-C4-C5-O6 -147°; C4-C5-N7-C8 180°; C5-N7-C8-C9 173°; hydrogen bond N7-H···O3 1.90 Å, 0.00
3: H16-N1-C2-O3 -1°; N1-C2-C4-C5 -132°; C2-C4-C5-O6 147°; C4-C5-N7-C8 -179°; C5-N7-C8-C9 7°; hydrogen bond N7-H···O3 1.90 Å, 0.09
4: H16-N1-C2-O3 -178°; N1-C2-C4-C5 -131°; C2-C4-C5-O6 145°; C4-C5-N7-C8 -179°; C5-N7-C8-C9 -173°; hydrogen bond N7-H···O3 1.91 Å, 0.89

**CC#CCC[C@H](Br)C1CC1**

1: C3-C4-C5-C6 -59°; C4-C5-C6-Br7 -65°; C5-C6-C8-C9 -157°, 0.00
2: C3-C4-C5-C6 60°; C4-C5-C6-Br7 -175°; C5-C6-C8-C9 -162°, 0.25
3: C3-C4-C5-C6 -176°; C4-C5-C6-Br7 -64°; C5-C6-C8-C9 -157°, 0.99
4: C3-C4-C5-C6 -59°; C4-C5-C6-Br7 -64°; C5-C6-C8-C9 156°, 1.49
5: C3-C4-C5-C6 -179°; C4-C5-C6-Br7 66°; C5-C6-C8-C9 -153°, 1.57

**CS[C@H]1C[C@H]1/C=C\Cl**

1: C1-S2-C3-C4 -147°; C4-C5-C6-C7 -144°, 0.00
2: C1-S2-C3-C4 74°; C4-C5-C6-C7 -143°, 1.14

**CS[C@H]1C[C@@H]1/C=C/Cl**

1: C1-S2-C3-C4 -145°; C4-C5-C6-C7 19°, 0.00
2: C1-S2-C3-C4 -148°; C4-C5-C6-C7 14°, 0.05
3: C1-S2-C3-C4 74°; C4-C5-C6-C7 24°, 0.23
4: C1-S2-C3-C4 -145°; C4-C5-C6-C7 -97°, 0.38
5: C1-S2-C3-C4 74°; C4-C5-C6-C7 -97°, 0.49

**CS[C@H]1C[C@@H]1/C=C\Cl**

1: C1-S2-C3-C4 -142°; C4-C5-C6-C7 155°, 0.00
2: C1-S2-C3-C4 75°; C4-C5-C6-C7 -139°, 2.63
3: C1-S2-C3-C4 74°; C4-C5-C6-C7 74°, 2.65
4: C1-S2-C3-C4 -146°; C4-C5-C6-C7 -36°, 2.79